Computed reaction energies (gas phase, 298.15 K, ±3 kJ/mol):

reaction: type; ΔH (kJ/mol); ΔG (kJ/mol)
CC(=O)NC1CCN(C(F)(F)F)C1 + ClCl = O=C(CCl)NC1CCN(C(F)(F)F)C1 + Cl: chlorination of a saturated carbon; -111; -107
CC(=O)NC1CCN(C(F)(F)F)C1 + O = CC(=O)O + NC1CCN(C(F)(F)F)C1: hydrolysis of the C(=O)-N bond; 26; 18
CC(=O)NC1CCN(C(F)(F)F)C1 + C = CC + O=CNC1CCN(C(F)(F)F)C1: exchange of groups with methane; 39; 36
CC(=O)NC1CCN(C(F)(F)F)C1 + ClCl = CC(=O)NC1CCN(C(F)(F)F)C1Cl + Cl: chlorination of a saturated carbon; -133; -132